# Calculated bonds broken and formed (isolated molecules, 298.15 K, bond dissociation enthalpies in kJ/mol, ±1.9 kJ/mol)

N#CCC=S + N -> NCC=S + C#N; broken C-C in N#CCC=S 408.4, N-H in N 448.6; formed C-N in NCC=S 281.6, C-H in C#N 528.3; ΔH 857.0 - 809.9 = 47.1 kJ/mol

ON=Cc1ccno1 + C -> Cc1cc(C=NO)on1 + [H][H]; broken C-H in ON=Cc1ccno1 491.0, C-H in C 438.0; formed C-C in Cc1cc(C=NO)on1 462.4, H-H in [H][H] 435.4; ΔH 929.0 - 897.8 = 31.2 kJ/mol